Conformers, calculated (isolated molecules, atoms numbered as in the SMILES, hydrogens last, ±0.4 kJ/mol):

**C[C@H]1CCCC[C@H]2CCC[C@@H]21**

conformer	shape	ΔE (kJ/mol)
1	differs in other angles	0.00
2	differs in other angles	1.79
3	differs in other angles	8.45

**C[C@H]1CCCC[C@@H]2CCC[C@@H]21**

conformer	shape	ΔE (kJ/mol)
1	differs in other angles	0.00
2	differs in other angles	3.24
3	differs in other angles	10.50
4	differs in other angles	14.08
5	differs in other angles	21.14

**C[C@H]1CCCC[C@H]2O[C@@H]12**

conformer	shape	ΔE (kJ/mol)
1	differs in other angles	0.00
2	differs in other angles	7.49
3	differs in other angles	10.76

**C[C@H]1CCCC[C@@H]2O[C@H]12**

conformer	shape	ΔE (kJ/mol)
1	differs in other angles	0.00
2	differs in other angles	1.58
3	differs in other angles	14.65